Electron affinities of radicals (computed, isolated molecules, 298.15 K, ±0.5 kcal/mol):

radical: anion, electron affinity (kcal/mol)
C=CC1CC[C](S(C)(=O)=O)CC1: C=CC1CC[C-](S(C)(=O)=O)CC1, 43.8
[CH2]S(=O)(=O)C1CCC(C=C)CC1: C=CC1CCC(S([CH2-])(=O)=O)CC1, 53.7